## Electron affinities of radicals, computed (gas phase, 298.15 K, from a machine-learned potential, ±0.5 kcal/mol)

radical: anion; electron affinity (kcal/mol)
- O=C([CH]Br)CCc1ccccc1: O=C([CH-]Br)CCc1ccccc1; 52.1
- O=C([CH]Cc1ccccc1)CBr: O=C([CH-]Cc1ccccc1)CBr; 54.2